## Conformers, calculated (gas phase, atoms numbered as in the SMILES, hydrogens last, ±0.1 kcal/mol)

### CCO[C@H](COC)C(=O)Nc1nonc1N/C=N\O

| conformer | shape | relative energy (kcal/mol) |
| --- | --- | --- |
| 1 | C1-C2-O3-C4 178°; C2-O3-C4-C5 -175°; O3-C4-C5-O6 -59°; C4-C5-O6-C7 99°; O3-C4-C8-O9 -121°; hydrogen bond N10-H···O6 2.02 Å; hydrogen bond N16-H···O9 1.93 Å | 0.00 |
| 2 | C1-C2-O3-C4 -178°; C2-O3-C4-C5 -163°; O3-C4-C5-O6 -165°; C4-C5-O6-C7 -70°; O3-C4-C8-O9 -150°; hydrogen bond N16-H···O9 1.90 Å | 0.75 |
| 3 | C1-C2-O3-C4 172°; C2-O3-C4-C5 59°; O3-C4-C5-O6 151°; C4-C5-O6-C7 -84°; O3-C4-C8-O9 142°; hydrogen bond N16-H···O9 1.94 Å | 4.56 |

### CCO[C@H](COC1CCCC1)[C@]1(OC)CN[C@H]1F

| conformer | shape | relative energy (kcal/mol) |
| --- | --- | --- |
| 1 | C1-C2-O3-C4 178°; C2-O3-C4-C5 -91°; O3-C4-C5-O6 176°; C4-C5-O6-C7 166°; C5-O6-C7-C8 173° | 0.00 |
| 2 | C1-C2-O3-C4 180°; C2-O3-C4-C5 -97°; O3-C4-C5-O6 69°; C4-C5-O6-C7 -175°; C5-O6-C7-C8 72° | 2.30 |
| 3 | C1-C2-O3-C4 -84°; C2-O3-C4-C5 -86°; O3-C4-C5-O6 146°; C4-C5-O6-C7 163°; C5-O6-C7-C8 -80° | 3.10 |
| 4 | C1-C2-O3-C4 -172°; C2-O3-C4-C5 -74°; O3-C4-C5-O6 83°; C4-C5-O6-C7 87°; C5-O6-C7-C8 -167° | 3.49 |
| 5 | C1-C2-O3-C4 75°; C2-O3-C4-C5 -129°; O3-C4-C5-O6 166°; C4-C5-O6-C7 172°; C5-O6-C7-C8 -172° | 4.08 |

### CCO[C@H](COC1CCCC1)[C@]1(OC)CN[C@@H]1F

| conformer | shape | relative energy (kcal/mol) |
| --- | --- | --- |
| 1 | C1-C2-O3-C4 -177°; C2-O3-C4-C5 -106°; O3-C4-C5-O6 64°; C4-C5-O6-C7 86°; C5-O6-C7-C8 81° | 0.00 |
| 2 | C1-C2-O3-C4 -172°; C2-O3-C4-C5 -80°; O3-C4-C5-O6 78°; C4-C5-O6-C7 83°; C5-O6-C7-C8 77° | 0.46 |
| 3 | C1-C2-O3-C4 -172°; C2-O3-C4-C5 -69°; O3-C4-C5-O6 87°; C4-C5-O6-C7 82°; C5-O6-C7-C8 79° | 0.93 |

### CCO[C@H](COC1CCCC1)[C@@]1(OC)CN[C@@H]1F

| conformer | shape | relative energy (kcal/mol) |
| --- | --- | --- |
| 1 | C1-C2-O3-C4 173°; C2-O3-C4-C5 -143°; O3-C4-C5-O6 166°; C4-C5-O6-C7 -180°; C5-O6-C7-C8 171° | 0.00 |
| 2 | C1-C2-O3-C4 -170°; C2-O3-C4-C5 -58°; O3-C4-C5-O6 -47°; C4-C5-O6-C7 -178°; C5-O6-C7-C8 81° | 2.03 |
| 3 | C1-C2-O3-C4 -180°; C2-O3-C4-C5 -88°; O3-C4-C5-O6 172°; C4-C5-O6-C7 -116°; C5-O6-C7-C8 -60° | 3.33 |
| 4 | C1-C2-O3-C4 177°; C2-O3-C4-C5 -100°; O3-C4-C5-O6 163°; C4-C5-O6-C7 169°; C5-O6-C7-C8 48° | 4.22 |

### CCO[C@H](CS(N)(=O)=O)O[C@]12CCN[C@H]1C[C@@H](OC)CN2

| conformer | shape | relative energy (kcal/mol) |
| --- | --- | --- |
| 1 | C1-C2-O3-C4 175°; C2-O3-C4-C5 65°; O3-C4-C5-S6 152°; C4-C5-S6-N7 -61°; C5-S6-N7-H30 123° | 0.00 |
| 2 | C1-C2-O3-C4 71°; C2-O3-C4-C5 -108°; O3-C4-C5-S6 164°; C4-C5-S6-N7 -174°; C5-S6-N7-H30 114° | 0.54 |
| 3 | C1-C2-O3-C4 -177°; C2-O3-C4-C5 -83°; O3-C4-C5-S6 150°; C4-C5-S6-N7 -70°; C5-S6-N7-H30 -110°; O10 on C11 axial; C12 on C11 equatorial; N14 on C15 axial; O18 on C17 axial | 1.66 |
| 4 | C1-C2-O3-C4 159°; C2-O3-C4-C5 -166°; O3-C4-C5-S6 61°; C4-C5-S6-N7 -75°; C5-S6-N7-H30 -78°; hydrogen bond N7-H···O3 2.18 Å | 2.08 |
| 5 | C1-C2-O3-C4 -173°; C2-O3-C4-C5 -80°; O3-C4-C5-S6 -86°; C4-C5-S6-N7 40°; C5-S6-N7-H30 135°; O10 on C11 equatorial; C12 on C11 axial; N14 on C15 equatorial; O18 on C17 equatorial; hydrogen bond N7-H···N14 1.99 Å; hydrogen bond N21-H···O3 2.26 Å | 2.13 |

### CCO[C@H](CS(N)(=O)=O)O[C@]12CCN[C@@H]1C[C@@H](OC)CN2

| conformer | shape | relative energy (kcal/mol) |
| --- | --- | --- |
| 1 | C1-C2-O3-C4 177°; C2-O3-C4-C5 65°; O3-C4-C5-S6 47°; C4-C5-S6-N7 37°; C5-S6-N7-H30 137°; O10 on C11 axial; C12 on C11 equatorial; N14 on C15 equatorial; O18 on C17 axial | 0.00 |
| 2 | C1-C2-O3-C4 -176°; C2-O3-C4-C5 -87°; O3-C4-C5-S6 171°; C4-C5-S6-N7 -169°; C5-S6-N7-H30 113°; O10 on C11 axial; C12 on C11 equatorial; N14 on C15 equatorial; O18 on C17 axial | 0.18 |
| 3 | C1-C2-O3-C4 -175°; C2-O3-C4-C5 -88°; O3-C4-C5-S6 170°; C4-C5-S6-N7 83°; C5-S6-N7-H30 116°; O10 on C11 axial; C12 on C11 equatorial; N14 on C15 equatorial; O18 on C17 axial | 0.32 |
| 4 | C1-C2-O3-C4 -71°; C2-O3-C4-C5 -140°; O3-C4-C5-S6 58°; C4-C5-S6-N7 -83°; C5-S6-N7-H30 83°; O10 on C11 axial; C12 on C11 equatorial; N14 on C15 equatorial; O18 on C17 axial | 1.62 |
| 5 | C1-C2-O3-C4 -178°; C2-O3-C4-C5 -125°; O3-C4-C5-S6 85°; C4-C5-S6-N7 -178°; C5-S6-N7-H30 70°; O10 on C11 axial; C12 on C11 equatorial; N14 on C15 equatorial; O18 on C17 axial | 3.69 |